**Computed tautomers (gas phase, 298.15 K, ±0.5 kcal/mol)**

tautomer A	tautomer B	ΔH (A to B) (kcal/mol)	ΔG (A to B) (kcal/mol)
CCCCC(C=O)CSC	CCCCC(=CO)CSC	5.8	6.2
CCCCC(CN)NC(C)=O	CCCCC(CN)N=C(C)O	10.7	11.1
CCCCC(CN)NC(C)=O	C=C(O)NC(CN)CCCC	24.2	25.6
CCCCC(CS)C(=O)OC	CCCCC(CS)=C(O)OC	23.8	24.3
CN(C)C(CN)CCC=O	CN(C)C(CN)CC=CO	4.7	5.3
CN(C)CC(C=O)CCCl	CN(C)CC(=CO)CCCl	1.6	2.6
CN(C)CC(O)CC[N+](=O)[O-]	CN(C)CC(O)CC=[N+]([O-])O	13.8	13.8
COC(=O)C(CBr)CCC(C)(C)C	COC(O)=C(CBr)CCC(C)(C)C	24.6	24.5
COC(=O)C(CCC1CC1)CC(C)C	COC(O)=C(CCC1CC1)CC(C)C	28.3	27.7
COC(=O)C(CCCN)CS(C)(=O)=O	COC(O)=C(CCCN)CS(C)(=O)=O	18.5	18.8
COC(=O)C(CCF)CC(C)C	COC(O)=C(CCF)CC(C)C	26.3	25.7
COC(=O)C(CCN(C)C)COC(C)=O	C=C(O)OCC(CCN(C)C)=C(O)OC	44.0	44.2
COC(=O)C(CCN(C)C)COC(C)=O	COC(O)=C(CCN(C)C)COC(C)=O	18.7	18.2
COC(=O)C(CCN(C)C)COC(C)=O	C=C(O)OCC(CCN(C)C)C(=O)OC	25.1	26.1
COC(=O)C(CCO)CC(F)(F)F	COC(O)=C(CCO)CC(F)(F)F	20.6	21.2